**Conformers, calculated (isolated molecules, atoms numbered as in the SMILES, hydrogens last, ±0.4 kJ/mol)**

C=C/C=C(/C(=O)B(O)O)c1ccc(Cl)cc1:

conformer	shape	ΔE (kJ/mol)
1	C1-C2-C3-C4 177°; C3-C4-C5-O6 -24°; C4-C5-B7-O8 -7°; C5-B7-O8-H21 -177°; C5-B7-O9-H22 1°; hydrogen bond O9-H···O6 2.19 Å	0.00
2	C1-C2-C3-C4 178°; C3-C4-C5-O6 -21°; C4-C5-B7-O8 -2°; C5-B7-O8-H21 5°; C5-B7-O9-H22 0°; hydrogen bond O9-H···O6 2.17 Å	1.92
3	C1-C2-C3-C4 179°; C3-C4-C5-O6 1°; C4-C5-B7-O8 0°; C5-B7-O8-H21 180°; C5-B7-O9-H22 0°; hydrogen bond O9-H···O6 2.14 Å	2.29

C=C/C=C(\C(=O)B(O)O)c1ccc(Cl)cc1:

conformer	shape	ΔE (kJ/mol)
1	C1-C2-C3-C4 179°; C3-C4-C5-O6 44°; C4-C5-B7-O8 -175°; C5-B7-O8-H21 -1°; C5-B7-O9-H22 177°; hydrogen bond O8-H···O6 2.22 Å	0.00
2	C1-C2-C3-C4 -180°; C3-C4-C5-O6 -39°; C4-C5-B7-O8 -179°; C5-B7-O8-H21 0°; C5-B7-O9-H22 7°; hydrogen bond O8-H···O6 2.19 Å	2.71

CC(=O)c1cc(O)cc(OC(F)(F)F)c1:

conformer	shape	ΔE (kJ/mol)
1	C1-C2-C4-C5 -180°; C5-C6-O7-H20 -1°; C8-C9-O10-C11 -93°; C9-O10-C11-F12 -61°	0.00
2	C1-C2-C4-C5 180°; C5-C6-O7-H20 1°; C8-C9-O10-C11 0°; C9-O10-C11-F12 180°	1.31
3	C1-C2-C4-C5 0°; C5-C6-O7-H20 -179°; C8-C9-O10-C11 180°; C9-O10-C11-F12 61°	3.48
4	C1-C2-C4-C5 180°; C5-C6-O7-H20 -179°; C8-C9-O10-C11 -180°; C9-O10-C11-F12 -61°	4.54